Electron affinities of radicals (computed, isolated molecules, 298.15 K, from a machine-learned potential, ±0.5 kcal/mol)

radical: anion, electron affinity (kcal/mol)
COC=CC[N]C(C)=O: COC=CC[N-]C(C)=O, 63.3
[CH2]C(=O)NCC=COC: [CH2-]C(=O)NCC=COC, 37.4
[O]C(=O)CCC(=O)CO: O=C([O-])CCC(=O)CO, 93.7
O=C(O)[CH]CC(=O)CO: O=C(O)[CH-]CC(=O)CO, 59.3
O=C(O)C[CH]C(=O)CO: O=C(O)C[CH-]C(=O)CO, 70.8
[O]CC(=O)CCC(=O)O: O=C(O)CCC(=O)C[O-], 64.5